## Proton affinities of CC(=O)Nc1cccc(NC(=O)CC=O)c1 (computed, gas phase, 298.15 K, from a machine-learned potential, ±0.6 kcal/mol)

{"ion_formed": "CC(=O)Nc1cccc(NC(=[OH+])CC=O)c1", "atom": "O", "proton_affinity_kcal_per_mol": 219.8}
{"ion_formed": "CC(=[OH+])Nc1cccc(NC(=O)CC=O)c1", "atom": "O", "proton_affinity_kcal_per_mol": 215.7}